# Enthalpies of isomers, calculated (gas phase, 298.15 K, ±0.013 eV)

## C13H15NO3

isomer: enthalpy above the lowest of these (eV)
O=C1CC[C@H]([N+](=O)[O-])C[C@H]1Cc1ccccc1: 0.010
O=C1CC[C@H]([N+](=O)[O-])C[C@@H]1Cc1ccccc1: 0.000

## C9H12N6O4

O=C(c1nnno1)[C@]12CN[C@H]([N+](=O)[O-])C[C@@H]1CCN2: 0.189
O=C(c1nnno1)[C@]12CN[C@@H]([N+](=O)[O-])C[C@@H]1CCN2: 0.023
O=C(c1nnno1)[C@]12CN[C@H]([N+](=O)[O-])C[C@H]1CCN2: 0.005
O=C(c1nnno1)[C@]12CN[C@@H]([N+](=O)[O-])C[C@H]1CCN2: 0.000

## C5H10FNO

NC[C@H](CF)[C@@H]1CO1: 2.227
CC(=O)[C@H](CN)CF: 0.966
CC(=O)NC[C@H](C)F: 0.125
CC[C@H](F)CC(N)=O: 0.000

## C17H21ClN2O

C=CC[C@H](C)c1cc2c(c3c1C[C@@H](Cl)N3)C[C@@H](C(N)=O)C2: 0.027
C=CC[C@H](C)c1cc2c(c3c1C[C@@H](Cl)N3)C[C@H](C(N)=O)C2: 0.023
C=CC[C@H](C)c1cc2c(c3c1C[C@H](Cl)N3)C[C@@H](C(N)=O)C2: 0.023
C=CC[C@H](C)c1cc2c(c3c1C[C@H](Cl)N3)C[C@H](C(N)=O)C2: 0.000